Geometry and vibrations of C[C@@H](O)CC(N)=O, C4H9NO2 (calculated, gas phase, Å, at the energy minimum):

Vibrational wavenumbers, cm⁻¹: 36, 124, 186, 204, 238, 335, 351, 460, 467, 532, 623, 630, 678, 852, 893, 927, 972, 1080, 1101, 1112, 1183, 1243, 1276, 1317, 1393, 1402, 1422, 1455, 1469, 1493, 1509, 1630, 1749, 2997, 3036, 3044, 3088, 3122, 3136, 3611, 3734, 3754
Zero-point energy: 85.6 kcal/mol
Entropy at 298.15 K (vibrations below 60 cm^-1 counted as 60): 367.4 J/(mol K)
Rotational constants (GHz): 5.403, 1.659, 1.337

16
C4H9NO2
C 0.3704 1.9962 -0.9837
C 0.5024 0.5067 -0.7631
O 1.8702 0.2340 -0.5334
C -0.3440 0.0435 0.4175
C -0.2666 -1.4541 0.6225
N -1.2801 -2.0010 1.3357
O 0.6488 -2.1350 0.1859
H 0.6983 2.5338 -0.0945
H 0.9966 2.3015 -1.8188
H -0.6620 2.2685 -1.2012
H 0.1640 -0.0267 -1.6592
H 1.9210 -0.7177 -0.3773
H 0.0253 0.5282 1.3250
H -1.3851 0.3434 0.2807
H -1.2394 -2.9799 1.5526
H -2.0198 -1.4415 1.7113